Relaxed molecules: calculated positions (pm); atoms in the order of the SMILES, hydrogens last

| atom | x (pm) | y (pm) | z (pm) |
| --- | --- | --- | --- |
| C1 | -59.6 | -168.1 | -166.7 |
| C2 | -126.6 | -66.1 | -79.6 |
| O3 | -218.8 | 2.3 | -118.0 |
| C4 | -82.2 | -50.3 | 66.6 |
| C5 | 21.2 | -151.5 | 112.3 |
| O6 | 11.8 | -271.7 | 111.4 |
| N7 | 131.3 | -81.4 | 157.8 |
| C8 | 118.4 | 56.0 | 151.1 |
| O9 | 205.1 | 135.0 | 178.7 |
| C10 | -21.9 | 87.8 | 101.5 |
| C11 | -13.7 | 189.7 | -11.3 |
| N12 | 70.8 | 135.7 | -117.8 |
| H13 | -98.6 | -159.5 | -267.6 |
| H14 | -78.1 | -267.8 | -127.0 |
| H15 | 48.1 | -151.8 | -166.2 |
| H16 | -172.7 | -68.3 | 124.6 |
| H17 | 215.0 | -126.8 | 190.7 |
| H18 | -75.6 | 132.2 | 185.5 |
| H19 | -113.5 | 206.8 | -50.6 |
| H20 | 23.8 | 283.3 | 30.3 |
| H21 | 168.0 | 156.9 | -99.3 |
| H22 | 47.6 | 177.8 | -206.6 |

SMILES: CC(=O)[C@H]1C(=O)NC(=O)[C@H]1CN


| atom | x (pm) | y (pm) | z (pm) |
| --- | --- | --- | --- |
| C1 | -279.3 | 2.7 | 151.6 |
| C2 | -159.0 | 54.1 | 124.5 |
| C3 | -93.4 | 154.2 | 214.9 |
| C4 | -76.9 | 14.3 | 4.2 |
| C5 | -160.7 | -33.6 | -113.7 |
| N6 | -75.4 | -63.3 | -229.5 |
| C7 | 26.5 | -91.8 | 46.4 |
| N8 | 144.4 | -94.4 | -37.2 |
| C9 | 250.2 | -14.3 | -8.7 |
| C10 | 359.1 | -10.8 | -113.1 |
| O11 | 257.9 | 50.7 | 94.4 |
| H12 | -327.8 | -68.7 | 86.6 |
| H13 | -332.7 | 31.6 | 241.0 |
| H14 | -149.5 | 167.7 | 307.1 |
| H15 | 8.8 | 124.4 | 239.2 |
| H16 | -86.1 | 250.8 | 164.3 |
| H17 | -20.2 | 102.8 | -27.1 |
| H18 | -238.1 | 40.9 | -135.1 |
| H19 | -211.5 | -126.1 | -86.4 |
| H20 | -131.4 | -102.3 | -304.2 |
| H21 | -36.5 | 23.0 | -265.7 |
| H22 | 60.4 | -72.4 | 147.7 |
| H23 | -20.8 | -190.1 | 44.3 |
| H24 | 131.0 | -125.6 | -132.0 |
| H25 | 454.7 | -27.5 | -64.3 |
| H26 | 344.8 | -84.7 | -191.7 |
| H27 | 361.5 | 88.7 | -157.4 |

SMILES: C=C(C)[C@H](CN)CNC(C)=O


| atom | x (pm) | y (pm) | z (pm) |
| --- | --- | --- | --- |
| N1 | -172.3 | -73.9 | -144.3 |
| C2 | -119.5 | 59.2 | -113.2 |
| C3 | 28.0 | 64.9 | -151.8 |
| C4 | 113.8 | -27.5 | -66.0 |
| C5 | 97.0 | 4.0 | 82.6 |
| C6 | 184.2 | -89.9 | 163.4 |
| Cl7 | 186.3 | -48.1 | 337.5 |
| C8 | -50.1 | -5.9 | 121.9 |
| C9 | -136.1 | 86.4 | 36.0 |
| H10 | -166.0 | -91.5 | -243.8 |
| H11 | -270.3 | -79.1 | -120.0 |
| H12 | -172.2 | 138.1 | -168.3 |
| H13 | 39.2 | 39.5 | -257.5 |
| H14 | 62.7 | 167.9 | -140.2 |
| H15 | 84.2 | -131.1 | -83.9 |
| H16 | 218.7 | -17.8 | -94.7 |
| H17 | 131.5 | 106.5 | 100.8 |
| H18 | 148.0 | -192.3 | 156.5 |
| H19 | 287.6 | -86.2 | 130.2 |
| H20 | -62.4 | 19.2 | 227.2 |
| H21 | -82.9 | -109.2 | 108.5 |
| H22 | -108.2 | 190.3 | 55.4 |
| H23 | -241.4 | 76.4 | 63.6 |

SMILES: N[C@@H]1CC[C@H](CCl)CC1